# Proton affinities (calculated, isolated molecules, 298.15 K, ±2 kJ/mol)

## N#CCCC(CN)CC(=O)O

| ion formed | atom | proton affinity (kJ/mol) |
| --- | --- | --- |
| N#CCCC(C[NH3+])CC(=O)O | N | 971.3 |
| [NH+]#CCCC(CN)CC(=O)O | N | 820.1 |

## CN(C)CNC(=O)NCC(=O)O

| ion formed | atom | proton affinity (kJ/mol) |
| --- | --- | --- |
| C[NH+](C)CNC(=O)NCC(=O)O | N | 978.9 |

## Fc1cnsc1

| ion formed | atom | proton affinity (kJ/mol) |
| --- | --- | --- |
| Fc1c[nH+]sc1 | N | 847.7 |

## CC(=O)c1ncc([N+](=O)[O-])cn1

| ion formed | atom | proton affinity (kJ/mol) |
| --- | --- | --- |
| CC(=O)c1ncc([N+](=O)[O-])c[nH+]1 | N | 861.3 |
| CC(=[OH+])c1ncc([N+](=O)[O-])cn1 | O | 828.2 |